Calculated positions (Å), a relaxed molecule. Atoms in the order of the SMILES, hydrogens last

atom  x (Å)   y (Å)   z (Å)
C1    -2.860  1.984   0.611
O2    -1.459  1.847   0.696
C3    -0.986  0.768   -0.083
C4    0.504   0.661   0.171
O5    0.742   0.462   1.550
C6    1.097   -0.461  -0.617
C7    1.705   -1.507  -0.067
C8    2.300   -2.628  -0.846
F9    2.101   -2.464  -2.207
H10   -3.365  1.085   0.975
H11   -3.172  2.171   -0.420
H12   -3.142  2.830   1.230
H13   -1.186  0.943   -1.146
H14   -1.474  -0.165  0.220
H15   0.965   1.604   -0.152
H16   0.192   1.103   2.007
H17   1.014   -0.390  -1.695
H18   1.797   -1.571  1.010
H19   3.376   -2.692  -0.677
H20   1.850   -3.581  -0.561

Bonds of each atom but hydrogen, with their lengths:
C1: O2 1.410, H10 1.093, H11 1.093, H12 1.086
O2: C1 1.410, C3 1.412
C3: O2 1.412, C4 1.515, H13 1.096, H14 1.096
C4: C3 1.515, O5 1.413, C6 1.494, H15 1.098
O5: C4 1.413, H16 0.960
C6: C4 1.494, C7 1.329, H17 1.084
C7: C6 1.329, C8 1.489, H18 1.083
C8: C7 1.489, F9 1.385, H19 1.091, H20 1.092
F9: C8 1.385

Double bond: C6=C7

SMILES: COC[C@@H](O)/C=C/CF